# Computed isomers (isolated molecules, 298.15 K)

## C17H22N2OS (±0.9 kcal/mol)

isomer: ΔH relative to the lowest isomer listed (kcal/mol)
- O=C(c1nccc2c1CCS2)[C@@]12CCCC[C@H]1CCNC2: 0.0
- CN[C@@]12CCO[C@@H]1CS[C@H](C[C@H](C#N)c1ccccc1)C2: 18.8
- C#C[C@@H]1SCCc2cncc(CO[C@@H]3CCCCCN3)c21: 56.3

## C9H17BrFNO (±0.2 kcal/mol)

- CO[C@@H]1CC[C@@](N)(Br)C[C@@H](CF)C1: 0.0
- CO[C@@H]1CC[C@](N)(Br)C[C@@H](CF)C1: 0.2
- CO[C@@H]1CC[C@](N)(Br)C[C@H](CF)C1: 0.6
- CO[C@@H]1CC[C@@](N)(Br)C[C@H](CF)C1: 1.1

## C14H22FNO3S (±0.3 kcal/mol)

- CC(=O)[C@@]1(OC(=O)[C@H]2[C@@H](S)[C@]2(F)C(C)(C)C)CCNC1: 0.0
- CC(=O)[C@@]1(OC(=O)[C@@H]2[C@@H](S)[C@]2(F)C(C)(C)C)CCNC1: 0.1
- CC(=O)[C@@]1(OC(=O)[C@H]2[C@@H](S)[C@@]2(F)C(C)(C)C)CCNC1: 3.7
- CC(=O)[C@@]1(OC(=O)[C@@H]2[C@H](S)[C@]2(F)C(C)(C)C)CCNC1: 4.3

## C9H18N2O2 (±0.2 kcal/mol)

- COC(=O)[C@@H]1C[C@@H](N)CCN(C)C1: 0.0
- COC(=O)[C@@H]1C[C@H](N)CCN(C)C1: 1.5

## C19H35NO3 (±0.3 kcal/mol)

- COCC(C)(C)[C@@H]1CC[C@@H]2[C@@H](C(=O)OC)[C@H](C(C)C)C[C@@H]2NC1: 0.0
- COCC(C)(C)[C@@H]1CC[C@@H]2[C@@H](C(=O)OC)[C@H](C(C)C)C[C@H]2NC1: 0.3
- COCC(C)(C)[C@@H]1CC[C@@H]2[C@H](C(=O)OC)[C@@H](C(C)C)C[C@@H]2NC1: 2.1
- COCC(C)(C)[C@@H]1CC[C@@H]2[C@@H](C(=O)OC)[C@@H](C(C)C)C[C@H]2NC1: 3.1

## C4H3F3N2 (±0.4 kcal/mol)

- FC(F)(F)n1ccnc1: 0.0
- FC(F)(F)n1cccn1: 10.7

## C14H26N4O2 (±0.3 kcal/mol)

- CN(C)[C@@H]1[C@@H]([C@@H](O)c2ncon2)CNC[C@H]1C(C)(C)C: 0.0
- CN(C)[C@@H]1[C@H]([C@@H](O)c2ncon2)CNC[C@@H]1C(C)(C)C: 3.8
- CN(C)[C@@H]1[C@@H]([C@@H](O)c2ncon2)CNC[C@@H]1C(C)(C)C: 4.5

## C7H6N2O4 (±0.2 kcal/mol)

- CC#C[C@@H]1C(=O)NC(=O)[C@H]1[N+](=O)[O-]: 0.0
- CC#C[C@@H]1C(=O)NC(=O)[C@@H]1[N+](=O)[O-]: 0.5